# Calculated enthalpies of isomers (gas phase, 298.15 K, ±0.009 eV)

## C11H10F2

{"isomer": "C=Cc1cccc(/C=C/C(F)F)c1", "delta_h_relative_to_the_lowest_isomer_listed_ev": 0.000}
{"isomer": "C=Cc1cccc(/C=C\\C(F)F)c1", "delta_h_relative_to_the_lowest_isomer_listed_ev": 0.070}

## C6H7BrO3

{"isomer": "O=C[C@@H](Br)/C=C/CC(=O)O", "delta_h_relative_to_the_lowest_isomer_listed_ev": 0.000}
{"isomer": "O=C[C@@H](Br)/C=C\\CC(=O)O", "delta_h_relative_to_the_lowest_isomer_listed_ev": 0.047}